## Computed reaction enthalpies from bond strengths (gas phase, 298.15 K, bond dissociation enthalpies in kJ/mol, ±2 kJ/mol)

c1ccc(Cc2ccc[nH]2)cc1 + ammonia, N → NCc1ccc[nH]1 + benzene, c1ccccc1; broken C-C in c1ccc(Cc2ccc[nH]2)cc1 370.2, N-H in ammonia, N 448.6; formed C-N in NCc1ccc[nH]1 302.0, C-H in benzene, c1ccccc1 471.0; ΔH 818.8 - 773.0 = 45.8 kJ/mol